**Tautomers, calculated (isolated molecules, 298.15 K, ±3 kJ/mol)**

tautomer A: tautomer B; ΔH (A to B) (kJ/mol); ΔG (A to B) (kJ/mol); B at equilibrium (%)
COC(=O)C1CC(=O)N(C(C)(C)C)C1: COC(O)=C1CC(=O)N(C(C)(C)C)C1; 112; 109; <1
COC(=O)C1CC(=O)N(C(C)(C)C)C1: COC(O)=C1C=C(O)N(C(C)(C)C)C1; 217; 214; <1
COC(=O)C1CC(=O)N(C(C)(C)C)C1: COC(=O)C1C=C(O)N(C(C)(C)C)C1; 117; 117; <1